# Computed conformers (gas phase, atoms numbered as in the SMILES, hydrogens last, from a machine-learned potential, ±0.1 kcal/mol)

## C[C@H](C[C@H]1CO1)OC(=O)COc1ccccc1

conformer	shape	ΔE (kcal/mol)
1	C1-C2-C3-C4 -60°; C2-C3-C4-C5 97°; C1-C2-O7-C8 -72°; C2-O7-C8-O9 -6°; O7-C8-C10-O11 -10°	0.00
2	C1-C2-C3-C4 69°; C2-C3-C4-C5 -150°; C1-C2-O7-C8 -153°; C2-O7-C8-O9 -5°; O7-C8-C10-O11 -22°	0.04
3	C1-C2-C3-C4 70°; C2-C3-C4-C5 -150°; C1-C2-O7-C8 -79°; C2-O7-C8-O9 -4°; O7-C8-C10-O11 -17°	0.29
4	C1-C2-C3-C4 175°; C2-C3-C4-C5 101°; C1-C2-O7-C8 -140°; C2-O7-C8-O9 -6°; O7-C8-C10-O11 173°	0.32
5	C1-C2-C3-C4 68°; C2-C3-C4-C5 -149°; C1-C2-O7-C8 -157°; C2-O7-C8-O9 1°; O7-C8-C10-O11 -177°	0.63

## C[C@H](C[C@@H]1CO1)OC(=O)COc1ccccc1

conformer	shape	ΔE (kcal/mol)
1	C1-C2-C3-C4 -178°; C2-C3-C4-C5 150°; C1-C2-O7-C8 -144°; C2-O7-C8-O9 7°; O7-C8-C10-O11 -166°	0.00
2	C1-C2-C3-C4 -178°; C2-C3-C4-C5 150°; C1-C2-O7-C8 -144°; C2-O7-C8-O9 3°; O7-C8-C10-O11 -25°	0.59
3	C1-C2-C3-C4 -56°; C2-C3-C4-C5 154°; C1-C2-O7-C8 -74°; C2-O7-C8-O9 -5°; O7-C8-C10-O11 -12°	0.64
4	C1-C2-C3-C4 -55°; C2-C3-C4-C5 -87°; C1-C2-O7-C8 -76°; C2-O7-C8-O9 -3°; O7-C8-C10-O11 -10°	0.77
5	C1-C2-C3-C4 179°; C2-C3-C4-C5 -89°; C1-C2-O7-C8 -80°; C2-O7-C8-O9 -5°; O7-C8-C10-O11 -22°	1.28

## C[C@H](CC=O)OC(=O)CBr

conformer	shape	ΔE (kcal/mol)
1	C1-C2-C3-C4 72°; C2-C3-C4-O5 2°; C1-C2-O6-C7 -161°; C2-O6-C7-O8 3°; O6-C7-C9-Br10 82°	0.00
2	C1-C2-C3-C4 174°; C2-C3-C4-O5 -8°; C1-C2-O6-C7 -84°; C2-O6-C7-O8 0°; O6-C7-C9-Br10 -77°	0.22
3	C1-C2-C3-C4 73°; C2-C3-C4-O5 2°; C1-C2-O6-C7 -160°; C2-O6-C7-O8 -3°; O6-C7-C9-Br10 169°	1.06
4	C1-C2-C3-C4 173°; C2-C3-C4-O5 -7°; C1-C2-O6-C7 -86°; C2-O6-C7-O8 5°; O6-C7-C9-Br10 -163°	1.09
5	C1-C2-C3-C4 -178°; C2-C3-C4-O5 143°; C1-C2-O6-C7 -83°; C2-O6-C7-O8 5°; O6-C7-C9-Br10 81°	1.11